A molecule relaxed and distorted, calculated positions (Å). Atoms in the order of the SMILES, hydrogens last

## CC(=O)OC/C(O)=C\CC#N

Relaxed:
atom  x (Å)   y (Å)   z (Å)
C1    -0.695  -3.419  0.608
C2    -1.092  -1.981  0.507
O3    -2.208  -1.584  0.261
O4    -0.050  -1.168  0.720
C5    -0.340  0.250   0.762
C6    -0.445  0.865   -0.598
O7    -1.606  0.641   -1.266
C8    0.488   1.638   -1.164
C9    1.825   1.972   -0.569
C10   1.896   3.361   -0.097
N11   1.938   4.454   0.278
H12   -1.563  -4.046  0.443
H13   -0.267  -3.613  1.589
H14   0.070   -3.633  -0.136
H15   -1.270  0.400   1.307
H16   0.479   0.675   1.331
H17   -2.109  -0.037  -0.791
H18   0.260   2.065   -2.131
H19   2.608   1.840   -1.317
H20   2.081   1.319   0.262

1.012 eV higher:
atom  x (Å)   y (Å)   z (Å)
C1    -0.695  -3.419  0.608
C2    -1.092  -1.981  0.507
O3    -2.208  -1.584  0.261
O4    -0.050  -1.168  0.720
C5    -0.340  0.250   0.762
C6    -0.445  0.865   -0.598
O7    -1.606  0.641   -1.266
C8    0.488   1.638   -1.164
C9    1.825   1.972   -0.569
C10   1.896   3.361   -0.097
N11   1.938   4.454   0.278
H12   -1.563  -4.046  0.443
H13   -0.138  -3.671  1.883
H14   0.070   -3.633  -0.136
H15   -1.270  0.400   1.307
H16   0.479   0.675   1.331
H17   -2.109  -0.037  -0.791
H18   0.260   2.065   -2.131
H19   2.608   1.840   -1.317
H20   2.081   1.319   0.262